Conformers (computed, isolated molecules, atoms numbered as in the SMILES, hydrogens last, from a machine-learned potential, ±0.004 eV)

CC(C)(C)c1ccc(C(=O)O)c(/N=C\[C@H]2Cc3nnsc3C2)c1:

conformer: shape | energy above the lowest (eV)
- 1: C1-C2-C5-C6 179°; C7-C8-C9-O10 156°; C8-C9-O11-H35 178°; C8-C12-N13-C14 88°; N13-C14-C15-C16 115° | 0.000
- 2: C1-C2-C5-C6 2°; C7-C8-C9-O10 -152°; C8-C9-O11-H35 -177°; C8-C12-N13-C14 -88°; N13-C14-C15-C16 132° | 0.001
- 3: C1-C2-C5-C6 -122°; C7-C8-C9-O10 157°; C8-C9-O11-H35 178°; C8-C12-N13-C14 89°; N13-C14-C15-C16 117° | 0.004
- 4: C1-C2-C5-C6 173°; C7-C8-C9-O10 -158°; C8-C9-O11-H35 -178°; C8-C12-N13-C14 -107°; N13-C14-C15-C16 -80° | 0.012
- 5: C1-C2-C5-C6 -70°; C7-C8-C9-O10 -20°; C8-C9-O11-H35 3°; C8-C12-N13-C14 -109°; N13-C14-C15-C16 -78°; hydrogen bond O11-H···N13 1.87 Å | 0.049

CC(C)(C)c1ccc([C@H](Cc2cccnn2)[Si](C)(C)C)cc1:

- 1: C1-C2-C5-C6 -120°; C7-C8-C9-C10 -127°; C8-C9-C10-C11 63°; C9-C10-C11-C12 -95°; C8-C9-Si17-C18 -51° | 0.000
- 2: C1-C2-C5-C6 122°; C7-C8-C9-C10 58°; C8-C9-C10-C11 64°; C9-C10-C11-C12 -90°; C8-C9-Si17-C18 -167° | 0.004
- 3: C1-C2-C5-C6 1°; C7-C8-C9-C10 36°; C8-C9-C10-C11 49°; C9-C10-C11-C12 51°; C8-C9-Si17-C18 -60° | 0.025
- 4: C1-C2-C5-C6 -121°; C7-C8-C9-C10 45°; C8-C9-C10-C11 173°; C9-C10-C11-C12 -69°; C8-C9-Si17-C18 79° | 0.031
- 5: C1-C2-C5-C6 -179°; C7-C8-C9-C10 -138°; C8-C9-C10-C11 168°; C9-C10-C11-C12 133°; C8-C9-Si17-C18 69° | 0.061

CC(C)(C)c1ccc([C@H](O)[C@@H]2CCCSC2)cn1:

- 1: C1-C2-C5-C6 -119°; C7-C8-C9-O10 -129°; C8-C9-O10-H31 51°; C8-C9-C11-C12 -59°; C9 on C11 equatorial | 0.000
- 2: C1-C2-C5-C6 121°; C7-C8-C9-O10 -130°; C8-C9-O10-H31 59°; C8-C9-C11-C12 -52°; C9 on C11 axial | 0.016
- 3: C1-C2-C5-C6 -123°; C7-C8-C9-O10 -149°; C8-C9-O10-H31 -179°; C8-C9-C11-C12 59°; C9 on C11 equatorial | 0.066
- 4: C1-C2-C5-C6 -56°; C7-C8-C9-O10 53°; C8-C9-O10-H31 170°; C8-C9-C11-C12 -60°; C9 on C11 equatorial | 0.093
- 5: C1-C2-C5-C6 -2°; C7-C8-C9-O10 155°; C8-C9-O10-H31 -54°; C8-C9-C11-C12 -172°; C9 on C11 equatorial | 0.102

CC(C)(C)c1ccc(/C=C/c2ccccc2)o1:

- 1: C1-C2-C5-C6 1°; C7-C8-C9-C10 -179°; C9-C10-C11-C12 -176° | 0.000
- 2: C1-C2-C5-C6 120°; C7-C8-C9-C10 2°; C9-C10-C11-C12 -174° | 0.066